## Computed conformers of C[C@@H](O)[C@@H](O)CN (gas phase, atoms numbered as in the SMILES, hydrogens last, machine-learned potential, ±0.4 kJ/mol)

{"conformer": "1", "shape": "C1-C2-O3-H12 70°; C1-C2-C4-O5 -175°; C2-C4-O5-H14 25°; C2-C4-C6-N7 -59°; C4-C6-N7-H17 -72°; hydrogen bond O3-H···N7 2.02 Å; hydrogen bond O5-H···O3 2.11 Å", "delta_e_kj_per_mol": 0.0}
{"conformer": "2", "shape": "C1-C2-O3-H12 77°; C1-C2-C4-O5 -66°; C2-C4-O5-H14 166°; C2-C4-C6-N7 -178°; C4-C6-N7-H17 -77°; hydrogen bond O3-H···O5 2.24 Å; hydrogen bond O5-H···N7 2.21 Å", "delta_e_kj_per_mol": 6.7}
{"conformer": "3", "shape": "C1-C2-O3-H12 83°; C1-C2-C4-O5 -71°; C2-C4-O5-H14 101°; C2-C4-C6-N7 -86°; C4-C6-N7-H17 -153°; hydrogen bond O3-H···O5 2.17 Å; hydrogen bond O5-H···N7 2.01 Å", "delta_e_kj_per_mol": 10.1}
{"conformer": "4", "shape": "C1-C2-O3-H12 -45°; C1-C2-C4-O5 -62°; C2-C4-O5-H14 -51°; C2-C4-C6-N7 175°; C4-C6-N7-H17 54°", "delta_e_kj_per_mol": 13.4}
{"conformer": "5", "shape": "C1-C2-O3-H12 -47°; C1-C2-C4-O5 -62°; C2-C4-O5-H14 -53°; C2-C4-C6-N7 170°; C4-C6-N7-H17 175°", "delta_e_kj_per_mol": 13.8}